# Computed deprotonation enthalpies (gas phase, 298.15 K, ±2 kJ/mol)

## CC(=O)Oc1cccc(S(C)(=O)=O)n1

ion formed: atom, deprotonation enthalpy (kJ/mol)
- [CH2-]C(=O)Oc1cccc(S(C)(=O)=O)n1: C, 1465
- [CH2-]S(=O)(=O)c1cccc(OC(C)=O)n1: C, 1499

## CC(=O)c1cccc(C(C)C)n1

- [CH2-]C(=O)c1cccc(C(C)C)n1: C, 1517

## CC(=O)c1cccc(C2CC2)n1

- [CH2-]C(=O)c1cccc(C2CC2)n1: C, 1517